Bonds broken and formed, calculated (gas phase, 298.15 K, bond dissociation enthalpies in kJ/mol, ±2 kJ/mol)

NC1CCCC(C=O)O1 + chlorine (ClCl) → hydrogen chloride (Cl) + NC1OC(C=O)CCC1Cl: ΔH -119.8 kJ/mol
  broken: H-C in NC1CCCC(C=O)O1 421.8, Cl-Cl in chlorine (ClCl) 242.0
  formed: H-Cl in hydrogen chloride (Cl) 431.1, C-Cl in NC1OC(C=O)CCC1Cl 352.5

N#CCNC(=O)CS + methane (C) → CN(CC#N)C(=O)CS + hydrogen ([H][H]): ΔH 83.3 kJ/mol
  broken: N-H in N#CCNC(=O)CS 459.4, C-H in methane (C) 438.0
  formed: N-C in CN(CC#N)C(=O)CS 378.7, H-H in hydrogen ([H][H]) 435.4